# Reaction enthalpies from bond strengths (calculated, gas phase, 298.15 K, bond dissociation enthalpies in kJ/mol, ±1.9 kJ/mol)

C=NC(=O)CC(F)F + [H][H] → O=CCC(F)F + C=N: ΔH 6.2 kJ/mol
  broken: C-N in C=NC(=O)CC(F)F 315.0, H-H in [H][H] 435.4
  formed: C-H in O=CCC(F)F 376.7, N-H in C=N 367.5